Calculated reaction energies (isolated molecules, 298.15 K, ±0.6 kcal/mol)

reaction: heat of reaction (kcal/mol), Gibbs energy of reaction (kcal/mol)
NC(S)C(=O)NCO + C (methane) → CC(N)S + O=CNCO: 8.5, 6.1
NC(S)C(=O)NCO + O (water) → NC(S)C(=O)O + NCO: 8.0, 6.3
NC(S)C(=O)NCO → NC(S)C(=O)NC=O + [H][H] (hydrogen): 11.2, 2.5
NC(S)C(=O)NCO + ClCl (chlorine) → NC(S)(Cl)C(=O)NCO + Cl (hydrogen chloride): -27.0, -26.3
NC(S)C(=O)NCO + ClCl (chlorine) → NC(S)C(=O)NC(O)Cl + Cl (hydrogen chloride): -30.6, -29.7
NC(S)C(=O)NCO + C (methane) → CC(=O)NCO + NCS: 4.9, 1.8
CC(CN)CCCN + ClCl (chlorine) → CC(CN)CC(Cl)CN + Cl (hydrogen chloride): -32.6, -32.4
CC(CN)CCCN + ClCl (chlorine) → CC(CN)CCC(N)Cl + Cl (hydrogen chloride): -36.9, -36.6
CC(CN)CCCN + C (methane) → CC(C)CCCN + CN (methylamine): 4.1, 1.0
CC(=O)NC=C(C)C + O (water) → CC(=O)NCC(C)(C)O: -11.6, 1.2
CC(=O)NC=C(C)C + O (water) → CC(=O)NC(O)C(C)C: -12.0, 0.4
CC(=O)NC=C(C)C + ClCl (chlorine) → CC(=O)NC=C(C)CCl + Cl (hydrogen chloride): -28.5, -28.0
CC(=O)NC=C(C)C + ClCl (chlorine) → CC(C)=CNC(=O)CCl + Cl (hydrogen chloride): -27.3, -26.2
CC(=O)NC=C(C)C + Br (hydrogen bromide) → CC(=O)NCC(C)(C)Br: -17.4, -5.5
CC(=O)NC=C(C)C + C=CC=C (1,3-butadiene) → CC(=O)NC1CC=CCC1(C)C: -38.0, -21.7
CC(=O)NC=C(C)C + Br (hydrogen bromide) → CC(=O)NC(Br)C(C)C: -14.2, -2.7
CC(=O)NC=C(C)C + C (methane) → CC (ethane) + CC=CNC(C)=O: 5.4, 4.9